Effects of one substituent (computed, gas phase)

Length of the C-N bond:

substituent	molecule	length of the C-N bond (Å)
methoxycarbonyl	COC(=O)CS(=O)(=O)NC[N+](=O)[O-]	1.413
benzyl	O=[N+]([O-])CNS(=O)(=O)CCc1ccccc1	1.407
isopropyl	CC(C)CS(=O)(=O)NC[N+](=O)[O-]	1.408
chloro	O=[N+]([O-])CNS(=O)(=O)CCl	1.409
ethynyl	C#CCS(=O)(=O)NC[N+](=O)[O-]	1.414
fluoro	O=[N+]([O-])CNS(=O)(=O)CF	1.416
methylthio	CSCS(=O)(=O)NC[N+](=O)[O-]	1.419
tert-butyl	CC(C)(C)CS(=O)(=O)NC[N+](=O)[O-]	1.405
carboxy	O=C(O)CS(=O)(=O)NC[N+](=O)[O-]	1.413
hydroxymethyl	O=[N+]([O-])CNS(=O)(=O)CCO	1.409
phenyl	O=[N+]([O-])CNS(=O)(=O)Cc1ccccc1	1.405
ethyl	CCCS(=O)(=O)NC[N+](=O)[O-]	1.405
amino	NCS(=O)(=O)NC[N+](=O)[O-]	1.404
aminomethyl	NCCS(=O)(=O)NC[N+](=O)[O-]	1.409
hydroxy	O=[N+]([O-])CNS(=O)(=O)CO	1.416
acetoxy	CC(=O)OCS(=O)(=O)NC[N+](=O)[O-]	1.408
H	CS(=O)(=O)NC[N+](=O)[O-]	1.407
carbamoyl	NC(=O)CS(=O)(=O)NC[N+](=O)[O-]	1.416
mercapto	O=[N+]([O-])CNS(=O)(=O)CS	1.412
acetamido	CC(=O)NCS(=O)(=O)NC[N+](=O)[O-]	1.408

Length of the C=O bond:

substituent	molecule	length of the C=O bond (Å)
nitro	CN(CCl)C(=O)C[N+](=O)[O-]	1.214
ethyl	CCCC(=O)N(C)CCl	1.214
aminomethyl	CN(CCl)C(=O)CCN	1.217
methoxy	COCC(=O)N(C)CCl	1.216
chloro	CN(CCl)C(=O)CCl	1.213
methylthio	CSCC(=O)N(C)CCl	1.217
carboxy	CN(CCl)C(=O)CC(=O)O	1.227
phenyl	CN(CCl)C(=O)Cc1ccccc1	1.216
fluoro	CN(CCl)C(=O)CF	1.214
bromo	CN(CCl)C(=O)CBr	1.214
cyano	CN(CCl)C(=O)CC#N	1.212
formyl	CN(CCl)C(=O)CC=O	1.215
amino	CN(CCl)C(=O)CN	1.214
isopropyl	CC(C)CC(=O)N(C)CCl	1.214
dimethylamino	CN(C)CC(=O)N(C)CCl	1.216
acetyl	CC(=O)CC(=O)N(C)CCl	1.216
mercapto	CN(CCl)C(=O)CS	1.216
vinyl	C=CCC(=O)N(C)CCl	1.215
hydroxy	CN(CCl)C(=O)CO	1.218
acetoxy	CC(=O)OCC(=O)N(C)CCl	1.211

substituent	molecule	length of the C=O bond (Å)
acetoxy	CC(=O)OCOC(=O)c1cccc(C(C)=O)c1	1.203
nitro	CC(=O)c1cccc(C(=O)OC[N+](=O)[O-])c1	1.200
formyl	CC(=O)c1cccc(C(=O)OCC=O)c1	1.205
acetyl	CC(=O)COC(=O)c1cccc(C(C)=O)c1	1.206
trifluoromethyl	CC(=O)c1cccc(C(=O)OCC(F)(F)F)c1	1.205
tert-butyl	CC(=O)c1cccc(C(=O)OCC(C)(C)C)c1	1.207
methylthio	CSCOC(=O)c1cccc(C(C)=O)c1	1.204
hydroxymethyl	CC(=O)c1cccc(C(=O)OCCO)c1	1.213
fluoro	CC(=O)c1cccc(C(=O)OCF)c1	1.201
bromo	CC(=O)c1cccc(C(=O)OCBr)c1	1.201
methoxy	COCOC(=O)c1cccc(C(C)=O)c1	1.206
ethynyl	C#CCOC(=O)c1cccc(C(C)=O)c1	1.206
methylsulfonyl	CC(=O)c1cccc(C(=O)OCS(C)(=O)=O)c1	1.204
dimethylamino	CC(=O)c1cccc(C(=O)OCN(C)C)c1	1.209
methoxycarbonyl	COC(=O)COC(=O)c1cccc(C(C)=O)c1	1.205
methyl	CCOC(=O)c1cccc(C(C)=O)c1	1.207
cyano	CC(=O)c1cccc(C(=O)OCC#N)c1	1.204
amino	CC(=O)c1cccc(C(=O)OCN)c1	1.210
ethyl	CCCOC(=O)c1cccc(C(C)=O)c1	1.207
cyclopropyl	CC(=O)c1cccc(C(=O)OCC2CC2)c1	1.207